# Geometry, computed (gas phase, Å, at the energy minimum)

16
C8H6O2
H -2.3023 0.2407 3.5764
C 0.9794 -1.1928 0.0396
H 0.8904 0.7767 0.7956
C 1.7592 0.8791 -1.1059
O -0.2431 -1.7703 0.1964
C -1.6920 -0.3936 1.4880
H -1.1442 1.3344 -0.4239
C 2.5419 1.3554 -1.8865
C -0.6665 0.3852 -0.6440
O 1.9934 -1.8127 0.0903
C -2.0155 -0.0500 2.5960
C 0.7884 0.3096 -0.1881
H 3.2428 1.7674 -2.5690
C -1.2847 -0.7781 0.1355
H -0.7278 0.1849 -1.7120
H -2.1194 -1.2359 -0.3884

Structure: C#C[C@H]1C[C@H](C#C)C(=O)O1

15
C7H5NO2
H -0.2641 -1.5315 1.2259
C 0.5055 -0.4062 -1.8793
C 1.2751 -0.0195 -2.7207
C 0.2740 -0.8656 0.5542
H -0.8191 -1.8321 -1.0811
C 0.0530 0.8107 2.4130
H 0.8078 1.2335 0.5161
N 0.0677 0.9488 3.5601
C -0.3966 -0.8652 -0.8232
H 1.9425 0.3192 -3.4744
O -2.0336 1.8067 0.5959
H 1.3178 -1.1578 0.5085
C 0.0584 0.5849 0.9757
C -1.2833 0.9284 0.3176
O -1.5052 0.0456 -0.6884

Structure: C#C[C@H]1C[C@H](C#N)C(=O)O1

15
C7H5NO2
C -0.0814 0.6920 -1.5135
C -0.3434 -0.7802 1.8443
C 0.2464 -0.3022 0.6065
H -1.2998 -1.5180 3.7601
O 0.9645 1.8558 1.5369
O 0.3583 1.7111 -0.6160
C 0.5746 1.1925 0.6339
H -0.6040 -1.3967 -1.1028
H -0.8240 1.1318 -2.1731
C -0.8567 -1.1760 2.8580
N 1.9328 -0.2038 -2.9457
C -0.6449 -0.4218 -0.6277
H -1.6745 -0.1875 -0.3659
C 1.0544 0.2160 -2.3227
H 1.1977 -0.8129 0.4277

Structure: C#C[C@H]1C[C@H](C#N)OC1=O

17
C7H6O4
H 1.2540 -1.0582 -1.0248
C 1.1448 -0.2804 1.0168
O -1.8556 1.8580 -1.7958
O -0.1551 0.9390 -2.8920
H 1.6402 0.6602 -0.8696
H -2.1288 1.9290 -0.8612
H -1.1087 -0.6187 -0.6367
C 1.0028 -0.1419 -0.5028
C -0.4559 0.2600 -0.6333
C 0.4783 -2.7175 1.8653
O 0.2241 0.6992 1.5660
H 2.1306 -0.0025 1.3777
O -1.6454 1.7291 0.9042
C 0.7826 -1.6114 1.5000
H 0.2132 -3.6898 2.2011
C -0.7919 1.0601 -1.8840
C -0.7292 0.9858 0.6689

Structure: C#C[C@H]1C[C@H](C(=O)O)C(=O)O1

17
C7H6O4
C -0.9129 0.4294 -0.9881
O 2.3827 -1.5504 1.5987
C 0.0795 0.9325 0.0632
C 1.9013 -0.3326 1.3534
O 0.6323 -2.5476 -0.2096
H 1.9854 -2.1868 0.9733
H -0.4012 0.9891 1.0375
C -3.4112 1.2377 -0.5864
O 2.1023 0.6020 2.0759
O -0.8394 -1.0221 -0.9147
C 1.1176 -0.1755 0.0567
H -0.5928 0.7077 -1.9933
H 0.4754 1.9115 -0.1852
C 0.3154 -1.3951 -0.3518
C -2.2866 0.8527 -0.7744
H 1.8596 -0.0199 -0.7333
H -4.4073 1.5675 -0.4219

Structure: C#C[C@H]1C[C@@H](C(=O)O)C(=O)O1

20
C8H8O4
C -0.5243 -2.1215 1.4346
C -0.7754 0.9314 -0.6430
C -2.1175 1.5554 1.1430
H -1.9721 1.9706 2.1326
O -0.8005 1.4032 0.5966
H 0.7495 1.3646 -2.0443
H -0.0118 -1.2569 -1.8509
H -2.7070 2.2235 0.5217
C 2.1014 -0.0309 0.4133
C 0.6331 0.7189 -1.1777
O 2.9187 0.0195 1.2771
C 0.8861 -0.7535 -1.5080
O -1.7442 0.6833 -1.3142
C 0.3686 -1.7456 0.7192
H 2.1784 -2.0534 -0.2899
H -2.6072 0.5864 1.1962
H 1.6588 -0.8230 -2.2707
H -1.2998 -2.4662 2.0726
C 1.4247 -1.2779 -0.1751
O 1.6406 1.0719 -0.2331

Structure: C#C[C@H]1C[C@@H](C(=O)OC)OC1=O